# Geometry (computed, isolated molecules, Å, at the energy minimum)

43
C14H19F3N4OS2
N 0.452 -2.373 2.857
H -0.301 0.387 1.772
N 1.566 -2.478 -1.158
C -2.350 0.627 -0.745
H -0.175 4.460 1.995
C -2.655 -0.169 -1.983
C -0.638 3.560 1.591
H 1.349 -5.255 -0.706
O 2.893 -4.326 -1.404
F -1.560 -0.691 -2.551
S 0.241 -5.167 0.049
C 1.243 -2.552 0.209
S 1.112 0.656 -0.879
H -0.948 2.924 2.415
H -3.305 1.025 -0.406
F -3.252 0.588 -2.914
H -0.002 4.194 -1.003
C 0.319 -3.495 2.172
H 1.553 3.358 -1.083
N 1.012 -1.317 2.263
H 1.211 2.550 1.266
C 0.349 2.855 0.664
H 3.018 -0.374 0.018
H 1.282 -1.620 -1.618
C 2.369 -3.326 -1.852
C 2.045 -0.147 0.455
F -3.480 -1.189 -1.712
C 0.835 3.822 -0.410
H -1.133 -1.036 -0.060
H 2.500 -3.002 -2.892
H -2.463 -0.639 1.044
C -1.722 -0.217 0.371
H -1.534 3.868 1.050
C -0.250 1.570 0.066
C -1.353 1.781 -0.986
C 1.413 -1.396 0.998
C 0.676 -3.658 0.823
H 2.198 0.547 1.280
H -0.125 -4.322 2.711
N -0.906 0.769 1.055
H 1.312 4.682 0.057
H -1.841 2.739 -0.820
H -0.957 1.786 -2.000

Structure: CC(C)[C@]1(SCc2nncc(S)c2NC=O)C[C@@H](C(F)(F)F)CN1

45
C15H23F2N3OS
H 1.391 -3.715 3.294
H -2.179 0.483 -2.502
C 1.615 2.610 1.501
H -2.437 2.196 -2.284
H 1.128 1.024 -1.940
H -0.366 2.607 -3.226
H -1.140 3.407 0.025
C 1.716 0.864 -1.040
H -2.561 -3.256 2.049
H 1.424 -1.935 -0.325
H 2.251 3.203 0.855
H -1.813 -2.394 -2.273
C -0.469 -1.149 -1.136
H 3.366 1.287 1.639
N -0.675 -3.924 2.827
H 2.237 1.115 3.000
C -1.686 1.402 -2.205
H 1.343 3.205 2.370
H -2.243 1.372 -0.188
C -0.881 -1.836 1.997
C -1.847 -1.778 -1.373
C 0.389 2.046 0.804
C -1.291 1.342 -0.724
H 1.141 -1.354 2.284
H 0.023 -2.969 -0.046
C 0.491 -2.286 -0.751
C 2.318 1.298 1.930
C -0.477 2.607 -0.299
F 2.591 1.912 -0.928
H -2.110 -2.424 -0.538
C -0.512 0.049 -0.158
H -0.815 1.291 -4.051
N -0.568 1.621 -3.129
S -1.499 -0.344 1.361
C 0.478 -3.293 2.912
O 1.649 0.182 1.273
H -0.118 -0.731 -2.084
N 0.400 -2.021 2.457
H 0.130 2.985 -1.123
H 0.732 -2.857 -1.649
H -2.651 -1.055 -1.481
H -0.288 1.749 1.607
C 0.852 0.716 0.233
F 2.494 -0.232 -1.218
C -1.530 -3.021 2.249

Structure: CC(C)[C@]1(Sc2cnc[nH]2)[C@H](CN)C[C@@H]2CCO[C@]21C(F)F

34
C10H17NO5S
H 0.484 2.365 0.651
O 2.088 -0.998 0.730
C 0.133 -2.308 -1.065
O 0.751 -3.941 0.587
N -1.425 0.652 -1.549
C -0.628 3.322 -0.904
H -0.393 -2.797 -1.890
H -1.081 -2.399 0.707
H 1.224 1.774 -2.245
H -2.529 0.309 0.830
S 1.029 -0.434 1.518
H 2.024 1.073 -0.833
C 1.455 1.929 -1.193
H 0.462 -2.575 2.353
H -0.929 3.159 -1.940
H -1.823 -1.521 -0.598
H 2.086 2.813 -1.109
H 1.891 -3.652 -1.036
C 1.001 -3.373 -0.450
C 0.591 -1.585 2.780
H -0.025 4.227 -0.875
C -0.438 -0.361 0.509
C -1.503 0.618 0.957
H 1.436 -1.571 3.466
C -0.872 -1.688 -0.094
H -0.305 -1.229 3.283
H -1.527 3.488 -0.310
C -0.705 0.919 -0.263
O -0.734 0.331 -2.505
H 0.773 -1.556 -1.525
O -2.637 0.789 -1.579
H -1.279 1.232 1.818
C 0.189 2.146 -0.372
O 1.219 0.841 2.148

Structure: CC(C)[C@]1([N+](=O)[O-])C[C@]1(CCC=O)S(C)(=O)=O

34
C10H17NO5S
H 1.816 -1.782 1.866
O -1.476 2.407 1.858
H 0.569 -0.895 2.817
H 1.365 -1.608 -0.326
H 3.198 -1.193 -3.579
H -1.341 -1.913 0.166
H 3.015 -0.013 -1.372
C -3.157 1.002 -0.379
H 1.778 0.545 -2.466
C 0.676 0.381 0.115
C 1.590 -0.894 2.448
O 1.896 -2.513 -2.812
H -2.937 2.001 -0.754
O 3.152 0.455 0.882
H 2.300 -0.795 3.267
N -1.191 1.237 1.699
C -0.765 0.801 0.334
H 0.137 -1.040 -1.404
O -1.314 0.356 2.542
H -1.585 0.024 -1.423
C 1.028 -0.723 -0.866
C -2.226 -1.278 0.151
C 0.151 1.721 -0.377
H 0.014 1.834 -1.444
C 2.422 -1.426 -2.829
O 1.472 1.694 2.222
H -2.974 -1.754 -0.482
C 2.094 -0.318 -1.872
C -1.916 0.114 -0.387
S 1.839 0.541 1.455
H 0.479 2.597 0.164
H -2.619 -1.224 1.164
H -3.563 1.101 0.627
H -3.928 0.557 -1.007

Structure: CC(C)[C@]1([N+](=O)[O-])C[C@@]1(CCC=O)S(C)(=O)=O

51
C18H27N3OSSi
H -1.115 0.909 -1.879
C -2.618 0.253 0.320
H -0.825 -0.278 4.355
C 0.521 0.665 0.412
H -2.577 -2.469 1.914
C 0.253 -3.022 -0.597
C -0.920 0.078 3.326
H 1.299 -2.073 3.805
C -0.215 -0.697 0.355
H 0.943 3.471 0.263
H 3.104 2.083 -1.402
H 2.952 2.087 0.344
C -1.579 -0.610 -0.391
C -1.430 -0.135 -1.836
H -3.519 0.314 -0.289
H 0.910 -4.957 -1.299
C 2.380 2.091 -0.585
H -2.263 1.274 0.472
H -0.292 0.965 3.233
H 1.128 0.704 -1.651
H 1.032 0.807 1.370
C 1.530 3.361 -0.650
H 2.199 4.223 -0.693
C 0.662 -1.731 -0.317
N 2.872 -2.390 -1.073
C 1.310 -1.876 2.731
N 2.467 -3.641 -1.277
H -0.205 1.473 0.322
H -1.331 3.823 -0.866
Si -0.380 -1.302 2.178
H -1.983 -1.625 -0.421
N -1.433 3.592 -2.973
H -1.733 -2.960 3.379
H 1.608 -2.794 2.224
H -0.711 -0.737 -2.391
C 1.581 0.804 -0.661
C -0.772 3.625 -1.769
H -2.900 -0.153 1.289
H -2.390 -0.200 -2.349
H -1.954 0.382 3.177
C -1.596 -2.716 2.324
H 2.082 -1.129 2.540
C 2.011 -1.482 -0.641
C 0.574 3.402 -1.801
H -0.866 3.261 -4.970
C 1.187 -3.936 -1.079
H -1.236 -3.618 1.828
C -0.590 3.340 -3.930
O 2.545 -0.247 -0.514
H -0.764 -3.342 -0.422
S 1.047 3.132 -3.435

Structure: CC(C)[C@]1([Si](C)(C)C)C[C@@H](CCc2cncs2)Oc2nnccc21

36
C11H24Si
H 3.077 -1.747 0.217
C -1.851 -0.847 1.762
C 0.678 -2.716 0.599
C -2.567 -0.619 0.435
H -1.664 2.588 0.191
H 0.225 0.550 -3.067
H -3.418 -1.283 0.280
C 1.534 2.347 0.288
H -0.665 0.938 1.782
H 1.242 2.397 1.338
H 1.439 -3.455 0.345
H -0.291 -3.138 0.339
H -2.028 1.958 -1.416
H -1.682 -1.915 1.914
H 1.550 3.371 -0.092
H 2.550 1.961 0.243
H 1.885 0.548 -2.475
H 0.264 -0.470 2.233
C -0.519 -0.123 1.558
C 0.945 1.101 -2.458
C -1.246 2.402 -0.799
H -1.687 -0.313 -1.544
H -2.407 -0.472 2.621
H 1.117 2.064 -2.941
C 2.361 -0.927 0.283
H 0.705 -2.578 1.681
H 2.364 -0.567 1.314
C 0.970 -1.402 -0.129
C -1.463 -0.823 -0.605
Si 0.303 1.346 -0.715
H -0.993 3.372 -1.232
H 1.001 -1.622 -1.202
H -2.936 0.407 0.394
H 2.726 -0.122 -0.353
C -0.137 -0.330 0.062
H -1.380 -1.883 -0.849

Structure: CC(C)C1([Si](C)(C)C)CCCC1